# Heats of reaction (computed, isolated molecules, 298.15 K, ±0.03 eV)

reaction: type, ΔH (eV), Gibbs energy of reaction (eV)
OCOCC(F)(F)F + ClCl (chlorine) ⇌ OCOC(Cl)C(F)(F)F + Cl (hydrogen chloride): chlorination of a saturated carbon, -1.242, -1.208